Calculated effects of one substituent (gas phase, 298.15 K, from a machine-learned potential, ±2 kJ/mol)

**Bond dissociation enthalpy**

substituent,molecule,product,bond dissociation enthalpy (kJ/mol)
difluoromethyl,CC(C)(C)CC(=O)SCC(F)F,CC(C)(C)CC(=O)S[CH]C(F)F + [H],405.7
methyl,CCSC(=O)CC(C)(C)C,C[CH]SC(=O)CC(C)(C)C + [H],396.6
H,CSC(=O)CC(C)(C)C,[CH2]SC(=O)CC(C)(C)C + [H],399.1
4-methylphenyl,Cc1ccc(CSC(=O)CC(C)(C)C)cc1,Cc1ccc([CH]SC(=O)CC(C)(C)C)cc1 + [H],357.6
4-methoxyphenyl,COc1ccc(CSC(=O)CC(C)(C)C)cc1,COc1ccc([CH]SC(=O)CC(C)(C)C)cc1 + [H],358.0
carboxy,CC(C)(C)CC(=O)SCC(=O)O,CC(C)(C)CC(=O)S[CH]C(=O)O + [H],373.0
methylsulfinyl,CS(=O)CSC(=O)CC(C)(C)C,CS(=O)[CH]SC(=O)CC(C)(C)C + [H],397.4

**Deprotonation enthalpy**

substituent,molecule,product,deprotonation enthalpy (kJ/mol)
trifluoromethoxy,O=C(COC(F)(F)F)CC(O)CCl,O=C([CH-]OC(F)(F)F)CC(O)CCl,1412.5
benzyl,O=C(CCc1ccccc1)CC(O)CCl,O=C([CH-]Cc1ccccc1)CC(O)CCl,1440.4
nitro,O=C(CC(O)CCl)C[N+](=O)[O-],O=C([CH-][N+](=O)[O-])CC(O)CCl,1343.7
trimethylsilyl,C[Si](C)(C)CC(=O)CC(O)CCl,C[Si](C)(C)[CH-]C(=O)CC(O)CCl,1436.3
H,CC(=O)CC(O)CCl,[CH2-]C(=O)CC(O)CCl,1467.6
2-furyl,O=C(Cc1ccco1)CC(O)CCl,O=C([CH-]c1ccco1)CC(O)CCl,1419.9
trifluoromethyl,O=C(CC(O)CCl)CC(F)(F)F,O=C([CH-]C(F)(F)F)CC(O)CCl,1400.2

**Loss of water**

substituent,molecule,product,reaction enthalpy (kJ/mol)
hydroxy,OCC(CO)c1cccs1,C=C(CO)c1cccs1 + O,26.7
H,CC(CO)c1cccs1,C=C(C)c1cccs1 + O,24.3
mercapto,OCC(CS)c1cccs1,C=C(CS)c1cccs1 + O,28.7
propynyl,CC#CCC(CO)c1cccs1,C=C(CC#CC)c1cccs1 + O,29.7
4-methylphenyl,Cc1ccc(CC(CO)c2cccs2)cc1,C=C(Cc1ccc(C)cc1)c1cccs1 + O,26.4
methoxycarbonyl,COC(=O)CC(CO)c1cccs1,C=C(CC(=O)OC)c1cccs1 + O,27.5
vinyl,C=CCC(CO)c1cccs1,C=CCC(=C)c1cccs1 + O,29.3
acetamido,CC(=O)NCC(CO)c1cccs1,C=C(CNC(C)=O)c1cccs1 + O,40.8